Deprotonation enthalpy by substituent (computed, isolated molecules, 298.15 K, from a machine-learned potential, ±0.5 kcal/mol)

{"substituent": "fluoro", "molecule": "O=S(=O)(CF)NCCO", "product": "O=S(=O)([CH-]F)NCCO", "deprotonation_enthalpy_kcal_per_mol": 362.5}
{"substituent": "isopropyl", "molecule": "CC(C)CS(=O)(=O)NCCO", "product": "CC(C)[CH-]S(=O)(=O)NCCO", "deprotonation_enthalpy_kcal_per_mol": 361.1}
{"substituent": "hydroxymethyl", "molecule": "O=S(=O)(CCO)NCCO", "product": "O=S(=O)([CH-]CO)NCCO", "deprotonation_enthalpy_kcal_per_mol": 354.7}
{"substituent": "acetamido", "molecule": "CC(=O)NCS(=O)(=O)NCCO", "product": "CC(=O)N[CH-]S(=O)(=O)NCCO", "deprotonation_enthalpy_kcal_per_mol": 351.8}
{"substituent": "cyclopropyl", "molecule": "O=S(=O)(CC1CC1)NCCO", "product": "O=S(=O)([CH-]C1CC1)NCCO", "deprotonation_enthalpy_kcal_per_mol": 360.5}
{"substituent": "methylthio", "molecule": "CSCS(=O)(=O)NCCO", "product": "CS[CH-]S(=O)(=O)NCCO", "deprotonation_enthalpy_kcal_per_mol": 351.2}
{"substituent": "phenyl", "molecule": "O=S(=O)(Cc1ccccc1)NCCO", "product": "O=S(=O)([CH-]c1ccccc1)NCCO", "deprotonation_enthalpy_kcal_per_mol": 349.9}
{"substituent": "tert-butyl", "molecule": "CC(C)(C)CS(=O)(=O)NCCO", "product": "CC(C)(C)[CH-]S(=O)(=O)NCCO", "deprotonation_enthalpy_kcal_per_mol": 359.7}
{"substituent": "hydroxy", "molecule": "O=S(=O)(CO)NCCO", "product": "O=S(=O)([CH-]O)NCCO", "deprotonation_enthalpy_kcal_per_mol": 363.7}
{"substituent": "trifluoromethyl", "molecule": "O=S(=O)(CC(F)(F)F)NCCO", "product": "O=S(=O)([CH-]C(F)(F)F)NCCO", "deprotonation_enthalpy_kcal_per_mol": 341.2}
{"substituent": "nitro", "molecule": "O=[N+]([O-])CS(=O)(=O)NCCO", "product": "O=[N+]([O-])[CH-]S(=O)(=O)NCCO", "deprotonation_enthalpy_kcal_per_mol": 325.3}
{"substituent": "cyano", "molecule": "N#CCS(=O)(=O)NCCO", "product": "N#C[CH-]S(=O)(=O)NCCO", "deprotonation_enthalpy_kcal_per_mol": 334.5}
{"substituent": "ethynyl", "molecule": "C#CCS(=O)(=O)NCCO", "product": "C#C[CH-]S(=O)(=O)NCCO", "deprotonation_enthalpy_kcal_per_mol": 345.2}
{"substituent": "mercapto", "molecule": "O=S(=O)(CS)NCCO", "product": "O=S(=O)([CH-]S)NCCO", "deprotonation_enthalpy_kcal_per_mol": 352.0}
{"substituent": "amino", "molecule": "NCS(=O)(=O)NCCO", "product": "N[CH-]S(=O)(=O)NCCO", "deprotonation_enthalpy_kcal_per_mol": 364.1}
{"substituent": "chloro", "molecule": "O=S(=O)(CCl)NCCO", "product": "O=S(=O)([CH-]Cl)NCCO", "deprotonation_enthalpy_kcal_per_mol": 351.9}
{"substituent": "methylsulfonyl", "molecule": "CS(=O)(=O)CS(=O)(=O)NCCO", "product": "CS(=O)(=O)[CH-]S(=O)(=O)NCCO", "deprotonation_enthalpy_kcal_per_mol": 331.9}
{"substituent": "aminomethyl", "molecule": "NCCS(=O)(=O)NCCO", "product": "NC[CH-]S(=O)(=O)NCCO", "deprotonation_enthalpy_kcal_per_mol": 361.2}
{"substituent": "dimethylamino", "molecule": "CN(C)CS(=O)(=O)NCCO", "product": "CN(C)[CH-]S(=O)(=O)NCCO", "deprotonation_enthalpy_kcal_per_mol": 364.7}
{"substituent": "benzyl", "molecule": "O=S(=O)(CCc1ccccc1)NCCO", "product": "O=S(=O)([CH-]Cc1ccccc1)NCCO", "deprotonation_enthalpy_kcal_per_mol": 359.2}
{"substituent": "acetyl", "molecule": "CC(=O)CS(=O)(=O)NCCO", "product": "CC(=O)[CH-]S(=O)(=O)NCCO", "deprotonation_enthalpy_kcal_per_mol": 339.6}
{"substituent": "methoxycarbonyl", "molecule": "COC(=O)CS(=O)(=O)NCCO", "product": "COC(=O)[CH-]S(=O)(=O)NCCO", "deprotonation_enthalpy_kcal_per_mol": 335.0}
{"substituent": "methoxy", "molecule": "COCS(=O)(=O)NCCO", "product": "CO[CH-]S(=O)(=O)NCCO", "deprotonation_enthalpy_kcal_per_mol": 364.4}
{"substituent": "H", "molecule": "CS(=O)(=O)NCCO", "product": "[CH2-]S(=O)(=O)NCCO", "deprotonation_enthalpy_kcal_per_mol": 361.0}
{"substituent": "acetoxy", "molecule": "CC(=O)OCS(=O)(=O)NCCO", "product": "CC(=O)O[CH-]S(=O)(=O)NCCO", "deprotonation_enthalpy_kcal_per_mol": 358.2}
{"substituent": "carboxy", "molecule": "O=C(O)CS(=O)(=O)NCCO", "product": "O=C(O)[CH-]S(=O)(=O)NCCO", "deprotonation_enthalpy_kcal_per_mol": 331.0}
{"substituent": "methyl", "molecule": "CCS(=O)(=O)NCCO", "product": "C[CH-]S(=O)(=O)NCCO", "deprotonation_enthalpy_kcal_per_mol": 363.5}
{"substituent": "carbamoyl", "molecule": "NC(=O)CS(=O)(=O)NCCO", "product": "NC(=O)[CH-]S(=O)(=O)NCCO", "deprotonation_enthalpy_kcal_per_mol": 342.0}
{"substituent": "ethyl", "molecule": "CCCS(=O)(=O)NCCO", "product": "CC[CH-]S(=O)(=O)NCCO", "deprotonation_enthalpy_kcal_per_mol": 362.3}
{"substituent": "formyl", "molecule": "O=CCS(=O)(=O)NCCO", "product": "O=C[CH-]S(=O)(=O)NCCO", "deprotonation_enthalpy_kcal_per_mol": 331.5}
{"substituent": "vinyl", "molecule": "C=CCS(=O)(=O)NCCO", "product": "C=C[CH-]S(=O)(=O)NCCO", "deprotonation_enthalpy_kcal_per_mol": 348.7}
{"substituent": "bromo", "molecule": "O=S(=O)(CBr)NCCO", "product": "O=S(=O)([CH-]Br)NCCO", "deprotonation_enthalpy_kcal_per_mol": 351.9}